**Heats of reaction, computed (isolated molecules, 298.15 K, ±0.7 kcal/mol)**

| reaction | heat of reaction (kcal/mol) | ΔG (kcal/mol) |
| --- | --- | --- |
| CNc1cccc(-c2ccccc2)c1 + O[N+](=O)[O-] (nitric acid) = CNc1cc(-c2ccccc2)ccc1[N+](=O)[O-] + O (water) | -33.5 | -31.9 |
| CNc1cccc(-c2ccccc2)c1 + O[N+](=O)[O-] (nitric acid) = CNc1cccc(-c2cccc([N+](=O)[O-])c2)c1 + O (water) | -31.1 | -29.6 |
| CNc1cccc(-c2ccccc2)c1 + ClCl (chlorine) = CNc1ccc(Cl)c(-c2ccccc2)c1 + Cl (hydrogen chloride) | -27.6 | -27.1 |
| CNc1cccc(-c2ccccc2)c1 + ClCl (chlorine) = ClCNc1cccc(-c2ccccc2)c1 + Cl (hydrogen chloride) | -32.6 | -31.8 |
| CNc1cccc(-c2ccccc2)c1 + ClCl (chlorine) = CNc1cc(-c2ccccc2)ccc1Cl + Cl (hydrogen chloride) | -30.9 | -30.4 |
| CNc1cccc(Br)c1 + ClCl (chlorine) = CNc1cc(Cl)cc(Br)c1 + Cl (hydrogen chloride) | -29.2 | -28.7 |
| CNc1cccc(Br)c1 + O[N+](=O)[O-] (nitric acid) = CNc1cc(Br)cc([N+](=O)[O-])c1 + O (water) | -30.0 | -28.6 |
| CNc1cccc(Br)c1 + ClCl (chlorine) = ClCNc1cccc(Br)c1 + Cl (hydrogen chloride) | -31.7 | -30.9 |
| CNc1cccc(Br)c1 + O[N+](=O)[O-] (nitric acid) = CNc1cccc(Br)c1[N+](=O)[O-] + O (water) | -24.9 | -23.2 |
| CNc1cccc(Br)c1 + Cl (hydrogen chloride) = CNc1cccc(Cl)c1 + Br (hydrogen bromide) | 1.1 | 1.1 |
| CNc1cccc(Br)c1 + ClCl (chlorine) = CNc1ccc(Cl)c(Br)c1 + Cl (hydrogen chloride) | -27.0 | -26.5 |
| CNc1cccc(C#N)c1 + O[N+](=O)[O-] (nitric acid) = CNc1cc(C#N)cc([N+](=O)[O-])c1 + O (water) | -28.8 | -27.5 |
| CNc1cccc(C#N)c1 + ClCl (chlorine) = CNc1cc(Cl)cc(C#N)c1 + Cl (hydrogen chloride) | -28.6 | -28.2 |
| CNc1cccc(C#N)c1 + O (water) = CNc1cccc(C(N)=O)c1 | -17.3 | -5.9 |
| CNc1cccc(C#N)c1 + ClCl (chlorine) = N#Cc1cccc(NCCl)c1 + Cl (hydrogen chloride) | -31.3 | -30.5 |
| CNc1cccc(C#N)c1 + ClCl (chlorine) = CNc1cc(C#N)ccc1Cl + Cl (hydrogen chloride) | -30.2 | -29.7 |
| CNc1cccc(C#N)c1 + O[N+](=O)[O-] (nitric acid) = CNc1cc(C#N)ccc1[N+](=O)[O-] + O (water) | -30.7 | -29.2 |
| CNc1cccc(C#N)c1 + C (methane) = C#N (hydrogen cyanide) + CNc1cccc(C)c1 | 9.9 | 8.9 |
| CNc1cccc(C(=O)OC)c1 + C (methane) = CNc1cccc(C)c1 + COC=O (methyl formate) | 10.4 | 7.5 |
| CNc1cccc(C(=O)OC)c1 + ClCl (chlorine) = CNc1cc(Cl)cc(C(=O)OC)c1 + Cl (hydrogen chloride) | -29.4 | -29.0 |
| CNc1cccc(C(=O)OC)c1 + O (water) = CNc1cccc(C(=O)O)c1 + CO (methanol) | 4.8 | 3.6 |
| CNc1cccc(C(=O)OC)c1 + ClCl (chlorine) = CNc1cc(C(=O)OC)ccc1Cl + Cl (hydrogen chloride) | -30.8 | -30.3 |
| CNc1cccc(C(=O)OC)c1 + ClCl (chlorine) = COC(=O)c1cccc(NCCl)c1 + Cl (hydrogen chloride) | -32.0 | -31.2 |
| CNc1cccc(C(=O)OC)c1 + ClCl (chlorine) = CNc1cccc(C(=O)OCCl)c1 + Cl (hydrogen chloride) | -27.1 | -26.5 |
| CNc1cccc(C(=O)OC)c1 + O[N+](=O)[O-] (nitric acid) = CNc1cc(C(=O)OC)cc([N+](=O)[O-])c1 + O (water) | -30.7 | -29.4 |
| CNc1cccc(C(=O)OC)c1 + O[N+](=O)[O-] (nitric acid) = CNc1ccc([N+](=O)[O-])c(C(=O)OC)c1 + O (water) | -25.8 | -24.5 |
| CNc1cccc(C(C)=O)c1 + C (methane) = CC (ethane) + CNc1cccc(C=O)c1 | 8.4 | 7.6 |
| CNc1cccc(C(C)=O)c1 + O[N+](=O)[O-] (nitric acid) = CNc1cccc(C(C)=O)c1[N+](=O)[O-] + O (water) | -26.1 | -24.5 |
| CNc1cccc(C(C)=O)c1 + NO (hydroxylamine) = CNc1cccc(C(C)=NO)c1 + O (water) | -9.5 | -8.3 |
| CNc1cccc(C(C)=O)c1 + ClCl (chlorine) = CC(=O)c1cccc(NCCl)c1 + Cl (hydrogen chloride) | -32.0 | -31.2 |
| CNc1cccc(C(C)=O)c1 + O (water) = CNc1cccc(C(C)(O)O)c1 | -2.5 | 9.3 |
| CNc1cccc(C(C)=O)c1 + ClCl (chlorine) = CNc1cc(Cl)cc(C(C)=O)c1 + Cl (hydrogen chloride) | -29.4 | -29.0 |
| CNc1cccc(C(C)=O)c1 + CO (methanol) = CNc1cccc(C(C)(O)OC)c1 | -6.6 | 6.7 |
| CNc1cccc(C(C)=O)c1 + ClCl (chlorine) = CNc1cccc(C(=O)CCl)c1 + Cl (hydrogen chloride) | -24.2 | -23.4 |
| CNc1cccc(C(C)C)c1 + ClCl (chlorine) = CNc1cc(C(C)C)ccc1Cl + Cl (hydrogen chloride) | -31.0 | -30.4 |
| CNc1cccc(C(C)C)c1 + ClCl (chlorine) = CNc1cc(Cl)cc(C(C)C)c1 + Cl (hydrogen chloride) | -30.3 | -29.9 |
| CNc1cccc(C(C)C)c1 + C (methane) = CCC (propane) + CNc1cccc(C)c1 | 3.9 | 1.4 |
| CNc1cccc(C(C)C)c1 + O[N+](=O)[O-] (nitric acid) = CNc1cc(C(C)C)ccc1[N+](=O)[O-] + O (water) | -34.0 | -32.5 |
| CNc1cccc(C(C)C)c1 + ClCl (chlorine) = CC(C)c1cccc(NCCl)c1 + Cl (hydrogen chloride) | -32.7 | -32.1 |
| CNc1cccc(C(C)C)c1 + ClCl (chlorine) = CNc1cccc(C(C)CCl)c1 + Cl (hydrogen chloride) | -29.2 | -28.7 |
| CNc1cccc(C(C)C)c1 + O[N+](=O)[O-] (nitric acid) = CNc1ccc([N+](=O)[O-])c(C(C)C)c1 + O (water) | -29.7 | -28.0 |
| CNc1cccc(C(F)(F)F)c1 + O[N+](=O)[O-] (nitric acid) = CNc1cc([N+](=O)[O-])cc(C(F)(F)F)c1 + O (water) | -29.6 | -28.3 |
| CNc1cccc(C(F)(F)F)c1 + O[N+](=O)[O-] (nitric acid) = CNc1cccc(C(F)(F)F)c1[N+](=O)[O-] + O (water) | -23.4 | -21.5 |
| CNc1cccc(C(F)(F)F)c1 + ClCl (chlorine) = FC(F)(F)c1cccc(NCCl)c1 + Cl (hydrogen chloride) | -31.6 | -30.8 |
| CNc1cccc(C(F)(F)F)c1 + ClCl (chlorine) = CNc1cccc(C(F)(F)F)c1Cl + Cl (hydrogen chloride) | -27.3 | -26.5 |
| CNc1cccc(C(F)(F)F)c1 + ClCl (chlorine) = CNc1cc(Cl)cc(C(F)(F)F)c1 + Cl (hydrogen chloride) | -28.9 | -28.5 |
| CNc1cccc(C(F)(F)F)c1 + C (methane) = CNc1cccc(C)c1 + FC(F)F (fluoroform) | 6.2 | 3.7 |
| CNc1cccc(C)c1 + ClCl (chlorine) = Cc1cccc(NCCl)c1 + Cl (hydrogen chloride) | -32.6 | -32.0 |
| CNc1cccc(C)c1 + ClCl (chlorine) = CNc1cccc(CCl)c1 + Cl (hydrogen chloride) | -27.6 | -26.7 |
| CNc1cccc(C)c1 + ClCl (chlorine) = CNc1cccc(C)c1Cl + Cl (hydrogen chloride) | -31.6 | -30.4 |
| CNc1cccc(C)c1 + O[N+](=O)[O-] (nitric acid) = CNc1cc(C)cc([N+](=O)[O-])c1 + O (water) | -32.0 | -30.7 |
| CNc1cccc(C)c1 + O[N+](=O)[O-] (nitric acid) = CNc1cc(C)ccc1[N+](=O)[O-] + O (water) | -34.0 | -32.5 |
| CNc1cccc(C)c1 + ClCl (chlorine) = CNc1cc(C)cc(Cl)c1 + Cl (hydrogen chloride) | -30.3 | -29.8 |